Enthalpies of homolysis (calculated, isolated molecules, 298.15 K, machine-learned potential, ±2 kJ/mol)

**CSc1c[nH]c(F)n1**

bond,radicals formed,enthalpy of homolysis (kJ/mol)
C-S,[CH3] + Fc1nc([S])c[nH]1,272
N-H,CSC1=C[N]C(F)=N1 + [H],336
C-S,C[S] + Fc1n[c]c[nH]1,385
C-H,[CH2]Sc1c[nH]c(F)n1 + [H],398
C-H,CSc1[c][nH]c(F)n1 + [H],491
C-F,CSc1c[nH][c]n1 + [F],539

**CCCC=NCO**

bond,radicals formed,enthalpy of homolysis (kJ/mol)
C-N,CCCC=[N] + [CH2]O,312
C-C,[CH2]C + [CH2]C=NCO,326
C-H,CCCC=N[CH]O + [H],331
C-O,[CH2]N=CCCC + [OH],358
C-H,CC[CH]C=NCO + [H],367
C-C,[CH3] + [CH2]CC=NCO,375
C-C,[CH2]CC + [CH]=NCO,380
C-H,CCC[C]=NCO + [H],407
C-H,C[CH]CC=NCO + [H],414
C-H,[CH2]CCC=NCO + [H],427
O-H,CCCC=NC[O] + [H],437

**Cc1ccc(CO)s1**

bond,radicals formed,enthalpy of homolysis (kJ/mol)
C-O,[CH2]c1ccc(C)s1 + [OH],328
C-H,Cc1ccc([CH]O)s1 + [H],346
C-H,[CH2]c1ccc(CO)s1 + [H],363
C-C,Cc1cc[c]s1 + [CH2]O,436
O-H,Cc1ccc(C[O])s1 + [H],445
C-C,[CH3] + OCc1cc[c]s1,452
C-H,Cc1c[c]c(CO)s1 + [H],482
C-H,Cc1[c]cc(CO)s1 + [H],483

**N#CCN=CC[N+](=O)[O-]**

bond,radicals formed,enthalpy of homolysis (kJ/mol)
C-N,[CH2]C=NCC#N + O=[N+][O-],196
C-N,[CH2]C#N + [N]=CC[N+](=O)[O-],276
C-H,N#C[CH]N=CC[N+](=O)[O-] + [H],348
C-C,[CH]=NCC#N + [CH2][N+](=O)[O-],370
C-H,N#CCN=C[CH][N+](=O)[O-] + [H],376
C-H,N#CCN=[C]C[N+](=O)[O-] + [H],417
C-C,[C]#N + [CH2]N=CC[N+](=O)[O-],434

**CCc1ccnc(S)n1**

bond,radicals formed,enthalpy of homolysis (kJ/mol)
C-C,[CH3] + [CH2]c1ccnc(S)n1,336
C-S,CCc1ccn[c]n1 + [SH],364
C-H,C[CH]c1ccnc(S)n1 + [H],368
S-H,CCc1ccnc([S])n1 + [H],374
C-C,[CH2]C + Sc1n[c]ccn1,417
C-H,[CH2]Cc1ccnc(S)n1 + [H],427
C-H,CCc1c[c]nc(S)n1 + [H],447
C-H,CCc1[c]cnc(S)n1 + [H],481

**CCCCCCCC#N**

bond,radicals formed,enthalpy of homolysis (kJ/mol)
C-C,[CH2]CCCCC + [CH2]C#N,348
C-C,[CH2]C + [CH2]CCCCC#N,370
C-C,[CH2]CC + [CH2]CCCC#N,370
C-C,[CH2]CCC + [CH2]CCC#N,373
C-C,[CH3] + [CH2]CCCCCC#N,373
C-C,[CH2]CCCC + [CH2]CC#N,378
C-H,CCCCCC[CH]C#N + [H],387
C-H,CCC[CH]CCCC#N + [H],411
C-H,CC[CH]CCCCC#N + [H],413
C-H,C[CH]CCCCCC#N + [H],415
C-H,CCCC[CH]CCC#N + [H],416
C-H,CCCCC[CH]CC#N + [H],419
C-H,[CH2]CCCCCCC#N + [H],424
C-C,[CH2]CCCCCC + [C]#N,508

**C=CC(O)CC(=O)CF**

bond,radicals formed,enthalpy of homolysis (kJ/mol)
C-C,C=C[CH]O + [CH2]C(=O)CF,273
C-H,C=C[C](O)CC(=O)CF + [H],335
C-O,C=C[CH]CC(=O)CF + [OH],342
C-C,C=CC(O)C[C]=O + [CH2]F,348
C-C,[CH2]C(O)C=C + O=[C]CF,364
C-H,C=CC(O)CC(=O)[CH]F + [H],376
C-H,C=CC(O)[CH]C(=O)CF + [H],389
C-C,[CH]=C + O=C(CF)C[CH]O,401
C-F,[CH2]C(=O)CC(O)C=C + [F],433
O-H,C=CC([O])CC(=O)CF + [H],453
C-H,C=[C]C(O)CC(=O)CF + [H],456
C-H,[CH]=CC(O)CC(=O)CF + [H],466

**NC1CCN([N+](=O)[O-])C1**

bond,radicals formed,enthalpy of homolysis (kJ/mol)
N-N,NC1CC[N]C1 + O=[N+][O-],196
C-N,[NH2] + O=[N+]([O-])N1C[CH]CC1,357
C-H,N[C]1CCN([N+](=O)[O-])C1 + [H],382
C-H,NC1C[CH]N([N+](=O)[O-])C1 + [H],386
C-H,NC1[CH]N([N+](=O)[O-])CC1 + [H],386
C-H,NC1[CH]CN([N+](=O)[O-])C1 + [H],415
N-H,[NH]C1CCN([N+](=O)[O-])C1 + [H],424